Conformers of COC(=O)[C@]12CN[C@@](C)([Si](C)(C)C)C[C@H]1CCS2 (calculated, isolated molecules, atoms numbered as in the SMILES, hydrogens last, from a machine-learned potential, ±0.1 kcal/mol):

{"conformer": "1", "shape": "C1-O2-C3-O4 3°; O2-C3-C5-C6 -50°; N7-C8-Si10-C11 -71°; C3 on C5 equatorial; S18 on C5 axial; C9 on C8 axial; Si10 on C8 equatorial; C16 on C15 equatorial", "energy_above_the_lowest_kcal_per_mol": 0.00}
{"conformer": "2", "shape": "C1-O2-C3-O4 -2°; O2-C3-C5-C6 139°; N7-C8-Si10-C11 -70°; C3 on C5 equatorial; S18 on C5 axial; C9 on C8 axial; Si10 on C8 equatorial; C16 on C15 equatorial", "energy_above_the_lowest_kcal_per_mol": 2.00}
{"conformer": "3", "shape": "C1-O2-C3-O4 0°; O2-C3-C5-C6 -133°; N7-C8-Si10-C11 48°; C3 on C5 equatorial; S18 on C5 axial; C9 on C8 axial; Si10 on C8 equatorial; C16 on C15 equatorial", "energy_above_the_lowest_kcal_per_mol": 2.32}
{"conformer": "4", "shape": "C1-O2-C3-O4 3°; O2-C3-C5-C6 -34°; N7-C8-Si10-C11 176°", "energy_above_the_lowest_kcal_per_mol": 2.77}